Geometry (calculated, isolated molecules, Å, at the energy minimum)

N=C/C=C/C(=O)O, C4H5NO2:

Rotational constants (GHz): 9.804, 1.165, 1.041

12
C4H5NO2
N -2.1804 1.6524 -1.1766
C -0.9756 1.2447 -1.0622
C -0.6398 0.2267 -0.0737
C 0.6091 -0.2281 0.0804
C 0.9136 -1.2595 1.0930
O 0.1190 -1.7706 1.8389
O 2.2255 -1.5752 1.0892
H -2.2487 2.3599 -1.9051
H -0.1524 1.6201 -1.6739
H -1.4428 -0.1562 0.5428
H 1.4299 0.1363 -0.5218
H 2.3426 -2.2505 1.7690

NCc1ccccc1-c1ccccc1, C13H13N:

Rotational constants (GHz): 1.212, 0.521, 0.391

27
C13H13N
N 0.7752 2.4956 -1.2111
C -0.4218 1.6491 -1.3021
C -0.0261 0.2073 -1.4771
C 0.2149 -0.2475 -2.7745
C 0.5888 -1.5595 -3.0307
C 0.7147 -2.4494 -1.9712
C 0.4670 -2.0152 -0.6768
C 0.1036 -0.6914 -0.4055
C -0.1523 -0.3091 1.0047
C -0.9852 -1.1060 1.7953
C -1.2180 -0.7881 3.1280
C -0.6155 0.3305 3.6928
C 0.2165 1.1282 2.9148
C 0.4476 0.8145 1.5801
H 0.5098 3.4723 -1.2027
H 1.3530 2.3558 -2.0307
H -0.9919 1.7749 -0.3831
H -1.0749 1.9254 -2.1368
H 0.0911 0.4443 -3.5992
H 0.7719 -1.8845 -4.0451
H 1.0046 -3.4750 -2.1503
H 0.5738 -2.7042 0.1501
H -1.4656 -1.9696 1.3549
H -1.8726 -1.4100 3.7224
H -0.7942 0.5783 4.7295
H 0.6932 1.9960 3.3493
H 1.0925 1.4374 0.9752

C=C(C)CO/C=C/CCO, C8H14O2:

Rotational constants (GHz): 1.843, 0.819, 0.671

24
C8H14O2
C -0.4178 0.8741 -2.4107
C -0.9706 -0.1878 -1.8214
C -0.4325 -1.5782 -1.9614
C -2.1742 -0.0362 -0.9359
O -1.9094 -0.5195 0.3833
C -0.9604 0.2245 1.0201
C -0.0359 -0.3197 1.8085
C 1.0183 0.4955 2.4890
C 2.3384 0.4043 1.7284
O 2.2364 0.9495 0.4264
H -0.8237 1.8670 -2.2704
H 0.4465 0.7753 -3.0531
H -0.1583 -1.9775 -0.9842
H -1.1918 -2.2441 -2.3750
H 0.4412 -1.5996 -2.6086
H -2.4905 1.0099 -0.8928
H -3.0041 -0.6423 -1.2958
H -1.0244 1.2989 0.8628
H -0.0058 -1.3989 1.9043
H 0.7161 1.5427 2.5340
H 1.1732 0.1494 3.5126
H 2.6692 -0.6392 1.6868
H 3.1082 0.9806 2.2379
H 1.4518 0.5714 0.0152

C=C(C)CO/C=C\CCO, C8H14O2:

Rotational constants (GHz): 2.349, 0.755, 0.649

24
C8H14O2
C -0.6306 -3.2903 0.0125
C -0.6631 -2.0825 -0.5535
C 0.2156 -1.6846 -1.6993
C -1.6291 -1.0446 -0.0591
O -0.9908 0.1998 0.2441
C -0.1095 0.1451 1.2909
C 0.5682 1.2270 1.6717
C 0.4381 2.5698 1.0116
C 1.2875 2.7089 -0.2454
O 0.8908 1.8213 -1.2794
H -1.2705 -3.5342 0.8499
H 0.0273 -4.0656 -0.3547
H 0.8672 -0.8548 -1.4232
H -0.3838 -1.3468 -2.5467
H 0.8345 -2.5188 -2.0215
H -2.1677 -1.4045 0.8202
H -2.3520 -0.7959 -0.8350
H 0.0009 -0.8219 1.7642
H 1.2607 1.1042 2.4918
H 0.7309 3.3527 1.7119
H -0.6055 2.7513 0.7434
H 2.3360 2.5129 -0.0083
H 1.2128 3.7335 -0.6171
H 0.1322 1.3179 -0.9689

CCOc1c(F)cc(O)c(C(=O)[C@H]2CS2)c1N(O)C(=O)OC, C13H14FNO6S:

Rotational constants (GHz): 0.341, 0.241, 0.167

36
C13H14FNO6S
C -2.1491 2.7969 2.1936
C -1.6714 2.5123 0.7941
O -1.7104 1.0805 0.6169
C -1.1916 0.6556 -0.5656
C -1.9041 0.7683 -1.7620
F -3.1162 1.3244 -1.7228
C -1.3895 0.3571 -2.9647
C -0.1155 -0.2163 -3.0034
O 0.3401 -0.5656 -4.2093
C 0.6164 -0.4254 -1.8123
C 1.8932 -1.1652 -1.9019
O 2.4404 -1.3190 -2.9919
C 2.4972 -1.8094 -0.6935
C 3.7549 -2.5679 -0.8831
S 3.9721 -0.9743 -0.0547
C 0.0576 0.0546 -0.6086
N 0.8099 0.0181 0.5971
O 1.5742 1.2067 0.7406
C 0.2127 -0.3449 1.7842
O 0.4817 0.1920 2.8371
O -0.5820 -1.3970 1.6165
C -1.3101 -1.7667 2.7956
H -1.5007 2.3093 2.9193
H -3.1663 2.4350 2.3289
H -2.1358 3.8700 2.3774
H -0.6443 2.8480 0.6434
H -2.3135 2.9785 0.0453
H -1.9497 0.4819 -3.8786
H 1.2618 -0.8775 -4.0810
H 1.8072 -2.1386 0.0679
H 4.1479 -2.6218 -1.8870
H 3.8999 -3.4350 -0.2558
H 1.5603 1.3255 1.7087
H -1.9390 -0.9391 3.1124
H -1.9145 -2.6167 2.5033
H -0.6241 -2.0343 3.5937